**Electron affinities of radicals (computed, isolated molecules, 298.15 K, from a machine-learned potential, ±2 kJ/mol)**

| radical | anion | electron affinity (kJ/mol) |
| --- | --- | --- |
| FC(F)(F)c1ccc(C2=CC=C(Br)[N]2)cc1 | FC(F)(F)c1ccc(-c2ccc(Br)[n-]2)cc1 | 284 |
| FC(F)(F)C1=CC=C(Br)[N]1 | FC(F)(F)c1ccc(Br)[n-]1 | 308 |
| FC(F)(F)C1=CC=C(Cl)[N]1 | FC(F)(F)c1ccc(Cl)[n-]1 | 302 |
| FC(F)(F)c1ccc([S])[nH]1 | FC(F)(F)c1ccc([S-])[nH]1 | 236 |
| FC(F)(F)C1=CC=C(S)[N]1 | FC(F)(F)c1ccc(S)[n-]1 | 276 |
| FC(F)C1=CC=C(C2CCC2)[N]1 | FC(F)c1ccc(C2CCC2)[n-]1 | 248 |
| FCC1=CC=C(OC(F)(F)F)[N]1 | FCc1ccc(OC(F)(F)F)[n-]1 | 265 |
| Fc1ccc(C2=CC=C(c3cccs3)[N]2)cc1 | Fc1ccc(-c2ccc(-c3cccs3)[n-]2)cc1 | 237 |
| Fc1ccc(C2=CC=C[N]2)cc1 | Fc1ccc(-c2ccc[n-]2)cc1 | 229 |
| FC1=CC=C(c2ccccc2)[N]1 | Fc1ccc(-c2ccccc2)[n-]1 | 228 |
| FC1=CC=C(C2CC2)[N]1 | Fc1ccc(C2CC2)[n-]1 | 197 |
| FC1=CC=C(Cl)[N]1 | Fc1ccc(Cl)[n-]1 | 241 |